Deprotonation enthalpies of C#CCC(=O)C=CCc1ccccc1, calculated (gas phase, 298.15 K, ±0.6 kcal/mol):

ion formed: atom, deprotonation enthalpy (kcal/mol)
- C#C[CH-]C(=O)C=CCc1ccccc1: C, 343.9
- [C-]#CCC(=O)C=CCc1ccccc1: C, 369.0